# Bond dissociation enthalpies, computed (isolated molecules, 298.15 K, ±0.03 eV)

## C=C(C)CC(OC(C)=O)C(C)C

bond,radicals formed,bond dissociation enthalpy (eV)
C-C,C=[C]CC(OC(C)=O)C(C)C + [CH3] (methyl radical),4.338
C-C,C=[C]C + [CH2]C(OC(C)=O)C(C)C,4.328
C-C,[CH2]C(=C)C + CC(=O)O[CH]C(C)C,3.318
C-O,C=C(C)C[CH]C(C)C + CC([O])=O,3.934
C-O,C=C(C)CC([O])C(C)C + C[C]=O (acetyl radical),4.361
C-C,C=C(C)CC(O[C]=O)C(C)C + [CH3] (methyl radical),4.081
C-C,C=C(C)C[CH]OC(C)=O + C[CH]C (isopropyl radical),3.826
C-C,C=C(C)CC([CH]C)OC(C)=O + [CH3] (methyl radical),3.863
C-H,[CH]=C(C)CC(OC(C)=O)C(C)C + [H] (hydrogen atom),4.865
C-H,[CH2]C(=C)CC(OC(C)=O)C(C)C + [H] (hydrogen atom),3.856
C-H,C=C(C)[CH]C(OC(C)=O)C(C)C + [H] (hydrogen atom),3.859
C-H,C=C(C)C[C](OC(C)=O)C(C)C + [H] (hydrogen atom),4.308
C-H,[CH2]C(=O)OC(CC(=C)C)C(C)C + [H] (hydrogen atom),4.282
C-H,C=C(C)CC(OC(C)=O)[C](C)C + [H] (hydrogen atom),4.254
C-H,[CH2]C(C)C(CC(=C)C)OC(C)=O + [H] (hydrogen atom),4.408

## CC(=O)NC(NC(=O)c1ccccc1)N(C)C

bond,radicals formed,bond dissociation enthalpy (eV)
C-C,[CH3] (methyl radical) + CN(C)C(N[C]=O)NC(=O)c1ccccc1,3.869
C-N,C[C]=O (acetyl radical) + CN(C)C([NH])NC(=O)c1ccccc1,4.239
C-N,CC([NH])=O + CN(C)[CH]NC(=O)c1ccccc1,4.020
C-N,CC(=O)N[CH]N(C)C + [NH]C(=O)c1ccccc1,4.013
C-N,CC(=O)NC([NH])N(C)C + O=[C]c1ccccc1,4.233
C-C,CC(=O)NC(N[C]=O)N(C)C + [c]1ccccc1 (phenyl radical),4.435
C-N,CC(=O)N[CH]NC(=O)c1ccccc1 + C[N]C,3.174
C-N,C[N]C(NC(C)=O)NC(=O)c1ccccc1 + [CH3] (methyl radical),3.489
C-H,[CH2]C(=O)NC(NC(=O)c1ccccc1)N(C)C + [H] (hydrogen atom),4.272
N-H,CC(=O)[N]C(NC(=O)c1ccccc1)N(C)C + [H] (hydrogen atom),4.693
C-H,CC(=O)N[C](NC(=O)c1ccccc1)N(C)C + [H] (hydrogen atom),4.109
N-H,CC(=O)NC([N]C(=O)c1ccccc1)N(C)C + [H] (hydrogen atom),4.733
C-H,CC(=O)NC(NC(=O)c1[c]cccc1)N(C)C + [H] (hydrogen atom),4.846
C-H,CC(=O)NC(NC(=O)c1c[c]ccc1)N(C)C + [H] (hydrogen atom),4.893
C-H,CC(=O)NC(NC(=O)c1cc[c]cc1)N(C)C + [H] (hydrogen atom),4.888
C-H,[CH2]N(C)C(NC(C)=O)NC(=O)c1ccccc1 + [H] (hydrogen atom),4.111

## CC(=O)C1(NO)OCCc2nc(CO)nnc21

bond,radicals formed,bond dissociation enthalpy (eV)
C-C,[CH3] (methyl radical) + O=[C]C1(NO)OCCc2nc(CO)nnc21,3.711
C-C,C[C]=O (acetyl radical) + OCc1nnc2c(n1)CCO[C]2NO,2.602
C-N,CC(=O)[C]1OCCc2nc(CO)nnc21 + [NH]O,2.331
N-O,CC(=O)C1([NH])OCCc2nc(CO)nnc21 + [OH] (hydroxyl radical),2.674
C-C,CC(=O)C1(NO)OCCc2n[c]nnc21 + [CH2]O,4.346
C-O,[CH2]c1nnc2c(n1)CCOC2(NO)C(C)=O + [OH] (hydroxyl radical),3.690
C-H,[CH2]C(=O)C1(NO)OCCc2nc(CO)nnc21 + [H] (hydrogen atom),4.183
N-H,CC(=O)C1([N]O)OCCc2nc(CO)nnc21 + [H] (hydrogen atom),3.689
O-H,CC(=O)C1(N[O])OCCc2nc(CO)nnc21 + [H] (hydrogen atom),3.268
C-H,CC(=O)C1(NO)O[CH]Cc2nc(CO)nnc21 + [H] (hydrogen atom),4.194
C-H,CC(=O)C1(NO)OC[CH]c2nc(CO)nnc21 + [H] (hydrogen atom),3.841
C-H,CC(=O)C1(NO)OCCc2nc([CH]O)nnc21 + [H] (hydrogen atom),3.454
O-H,CC(=O)C1(NO)OCCc2nc(C[O])nnc21 + [H] (hydrogen atom),4.728

## OB(O)CN=Cc1ccccc1

bond,radicals formed,bond dissociation enthalpy (eV)
B-O,[OH] (hydroxyl radical) + O[B]CN=Cc1ccccc1,6.535
C-B,O[B]O + [CH2]N=Cc1ccccc1,3.854
C-N,[CH2]B(O)O + [N]=Cc1ccccc1,3.211
C-C,[CH]=NCB(O)O + [c]1ccccc1 (phenyl radical),4.585
O-H,[O]B(O)CN=Cc1ccccc1 + [H] (hydrogen atom),5.002
C-H,OB(O)[CH]N=Cc1ccccc1 + [H] (hydrogen atom),3.491
C-H,OB(O)CN=[C]c1ccccc1 + [H] (hydrogen atom),4.281
C-H,OB(O)CN=Cc1[c]cccc1 + [H] (hydrogen atom),4.905
C-H,OB(O)CN=Cc1c[c]ccc1 + [H] (hydrogen atom),4.886
C-H,OB(O)CN=Cc1cc[c]cc1 + [H] (hydrogen atom),4.896